Distorted molecules: computed positions (Å) and forces (eV/Å, ±0.009); atoms in the order of the SMILES, hydrogens last

**NC(=O)C[C@@H](F)S**

Energy above the relaxed shape: 1.981 eV

atom x y z Fx Fy Fz
N1 -1.353 0.322 1.129 -5.217 -1.824 -1.387
C2 -0.122 0.258 0.980 8.453 9.284 6.643
O3 0.605 1.295 1.705 -3.084 -4.719 -3.432
C4 0.720 -0.623 0.277 0.078 -2.486 -1.774
C5 0.385 -0.588 -1.203 0.344 -0.290 -0.580
F6 -0.949 -0.981 -1.364 -0.095 0.000 0.107
S7 0.699 0.977 -2.017 -0.030 -0.051 0.021
H8 -1.826 -0.263 0.466 -1.019 -0.108 0.112
H9 -1.862 1.060 1.582 0.581 0.153 0.152
H10 1.785 -0.456 0.406 -0.296 0.417 0.329
H11 0.466 -1.617 0.651 0.246 -0.407 -0.267
H12 0.980 -1.322 -1.743 -0.008 0.017 -0.025
H13 0.347 1.763 -0.991 0.047 0.014 0.101

**CP(C)C1=C[C@@H]1C(F)(F)F**

Energy above the relaxed shape: 4.597 eV

atom x y z Fx Fy Fz
C1 -0.792 0.781 1.635 2.726 -17.202 11.493
P2 0.885 -0.199 1.429 -3.073 0.353 0.176
C3 1.802 1.311 1.321 1.139 -1.017 -6.265
C4 0.585 -0.650 -0.287 4.896 1.306 -2.440
C5 1.158 -0.787 -1.601 -7.454 -1.399 9.198
C6 -0.252 -1.389 -1.128 1.043 -3.672 -4.247
C7 -1.533 -0.870 -1.623 -1.333 -2.784 -2.679
F8 -2.005 -1.413 -2.904 1.687 0.854 2.023
F9 -1.537 0.392 -1.778 -0.479 2.313 0.070
F10 -2.475 -1.314 -0.822 -1.039 0.469 1.046
H11 -0.840 1.030 2.643 0.103 1.169 1.590
H12 -1.007 1.350 1.045 -4.118 11.387 -11.904
H13 -1.626 -0.227 1.716 2.004 3.052 -0.757
H14 1.287 1.998 0.587 0.598 -0.423 1.087
H15 1.935 1.682 2.236 0.736 1.666 3.438
H16 2.763 1.000 0.794 -0.666 0.825 0.994
H17 1.823 -0.405 -2.193 3.451 1.772 -3.525
H18 -0.262 -2.523 -1.218 -0.220 1.331 0.702